**Enthalpies of isomers, computed (isolated molecules, 298.15 K, from a machine-learned potential, ±0.2 kcal/mol)**

**C13H17N3O4S**

isomer                                         relative enthalpy (kcal/mol)
CC(=O)c1ncnnc1O[C@@H]1CCO[C@H]2CSCC[C@@H]2O1   0.0
CC(=O)c1ncnnc1O[C@@H]1CCO[C@@H]2CSCC[C@H]2O1   0.7
CC(=O)c1ncnnc1O[C@@H]1CCO[C@@H]2CSCC[C@@H]2O1  4.2
CC(=O)c1ncnnc1O[C@@H]1CCO[C@H]2CSCC[C@H]2O1    5.2

**C6H14O2Si**

isomer                      relative enthalpy (kcal/mol)
C[Si](C)(C)[C@@H](O)/C=C\O  0.0
C[Si](C)(C)[C@@H](O)/C=C/O  3.1

**C4H6N2O3**

isomer                         relative enthalpy (kcal/mol)
N/C=C/[C@@H](C=O)[N+](=O)[O-]  1.6
N/C=C\[C@@H](C=O)[N+](=O)[O-]  0.0

**C10H17NO5**

isomer                                                 relative enthalpy (kcal/mol)
C=C[C@@]1([C@@H](C)CO)[C@H](COCO)[C@H]1[N+](=O)[O-]    3.2
C=C[C@@]1([C@@H](C)CO)[C@@H]([N+](=O)[O-])[C@@H]1COCO  1.9
C=C[C@@]1([C@@H](C)CO)[C@H](COCO)[C@@H]1[N+](=O)[O-]   0.0
C=C[C@@]1([C@@H](C)CO)[C@@H](COCO)[C@H]1[N+](=O)[O-]   1.9